# Calculated bonds broken and formed (isolated molecules, 298.15 K, bond dissociation enthalpies in kJ/mol, machine-learned potential, ±3 kJ/mol)

COC(=O)c1ccc(C(C)(C)C)cn1 + ammonia (N) → CC(C)(C)c1ccc(N)nc1 + methyl formate (COC=O)
Broken: C-C in COC(=O)c1ccc(C(C)(C)C)cn1 421.1, N-H in ammonia (N) 448.6
Formed: C-N in CC(C)(C)c1ccc(N)nc1 436.5, C-H in methyl formate (COC=O) 415.9
ΔH = 869.7 - 852.4 = 17.3 kJ/mol